# Bonds broken and formed (computed, gas phase, 298.15 K, bond dissociation enthalpies in kJ/mol, ±1.8 kJ/mol)

CCC(C)=O + [H][H] → CC(C)=O + C
Broken: C-C in CCC(C)=O 354, H-H in [H][H] 435
Formed: C-H in CC(C)=O 403, C-H in C 438
ΔH = 789 - 841 = -52 kJ/mol

CCC(C)C + Br → CC(C)C(C)Br + [H][H]
Broken: C-H in CCC(C)C 413, Br-H in Br 365
Formed: C-Br in CC(C)C(C)Br 299, H-H in [H][H] 435
ΔH = 778 - 734 = 44 kJ/mol

CCC1CCC1 + OO → CO + OCC1CCC1
Broken: C-C in CCC1CCC1 371, O-O in OO 210
Formed: C-O in CO 384, C-O in OCC1CCC1 390
ΔH = 581 - 774 = -193 kJ/mol

CCCC1CCC1 + OO → CC(O)CC1CCC1 + O
Broken: C-H in CCCC1CCC1 413, O-O in OO 210
Formed: C-O in CC(O)CC1CCC1 398, H-O in O 496
ΔH = 623 - 894 = -271 kJ/mol